# Electron affinities of radicals (computed, isolated molecules, 298.15 K, from a machine-learned potential, ±0.4 kcal/mol)

| radical | anion | electron affinity (kcal/mol) |
| --- | --- | --- |
| NCC=CC[O] | NCC=CC[O-] | 46.8 |
| [NH]CC=CCS | [NH-]CC=CCS | 24.9 |
| NCC=CC[S] | NCC=CC[S-] | 52.3 |
| NCC=CP([O])(=O)O | NCC=CP(=O)([O-])O | 96.4 |
| [NH]CCC=CBr | [NH-]CCC=CBr | 25.0 |
| NCCC=CC([O])=O | NCCC=CC(=O)[O-] | 82.9 |
| [NH]CCC=CC(F)(F)F | [NH-]CCC=CC(F)(F)F | 26.9 |